# Bonds broken and formed (calculated, gas phase, 298.15 K, bond dissociation enthalpies in kcal/mol, ±0.5 kcal/mol)

CSCOC(=O)NCC(N)=O + methane (C) → CSCOC(=O)NCC(C)=O + ammonia (N); broken C-N in CSCOC(=O)NCC(N)=O 101.0, C-H in methane (C) 104.7; formed C-C in CSCOC(=O)NCC(C)=O 85.8, N-H in ammonia (N) 107.2; ΔH 205.7 - 193.0 = 12.7 kcal/mol

COc1cc(C=O)ccn1 + hydrogen ([H][H]) → formaldehyde (C=O) + 2-methoxypyridine (COc1ccccn1); broken C-C in COc1cc(C=O)ccn1 97.1, H-H in hydrogen ([H][H]) 104.1; formed C-H in formaldehyde (C=O) 88.1, C-H in 2-methoxypyridine (COc1ccccn1) 112.3; ΔH 201.2 - 200.4 = 0.8 kcal/mol